Bond strengths, computed (isolated molecules, 298.15 K, machine-learned potential, ±0.019 eV):

CC(F)CCCO

bond	radicals formed	bond dissociation enthalpy (eV)
C-F	C[CH]CCCO + fluorine atom, [F]	5.021
O-H	CC(F)CCC[O] + hydrogen atom, [H]	4.544
C-H	[CH2]C(F)CCCO + hydrogen atom, [H]	4.477
C-H	CC(F)[CH]CCO + hydrogen atom, [H]	4.290
C-H	CC(F)C[CH]CO + hydrogen atom, [H]	4.287
C-H	C[C](F)CCCO + hydrogen atom, [H]	4.264
C-H	CC(F)CC[CH]O + hydrogen atom, [H]	4.102
C-O	[CH2]CCC(C)F + hydroxyl radical, [OH]	4.100
C-C	methyl radical, [CH3] + OCCC[CH]F	4.014
C-C	C[CH]F + [CH2]CCO	3.978
C-C	[CH2]C(C)F + [CH2]CO	3.953
C-C	[CH2]CC(C)F + [CH2]O	3.766

CC(F)CCO

bond	radicals formed	bond dissociation enthalpy (eV)
C-F	C[CH]CCO + fluorine atom, [F]	5.021
O-H	CC(F)CC[O] + hydrogen atom, [H]	4.562
C-H	[CH2]C(F)CCO + hydrogen atom, [H]	4.486
C-H	CC(F)[CH]CO + hydrogen atom, [H]	4.375
C-H	C[C](F)CCO + hydrogen atom, [H]	4.275
C-O	[CH2]CC(C)F + hydroxyl radical, [OH]	4.114
C-H	CC(F)C[CH]O + hydrogen atom, [H]	4.073
C-C	methyl radical, [CH3] + OCC[CH]F	4.033
C-C	C[CH]F + [CH2]CO	3.995
C-C	[CH2]C(C)F + [CH2]O	3.836

CC(F)CCc1ccccc1

bond	radicals formed	bond dissociation enthalpy (eV)
C-F	C[CH]CCc1ccccc1 + fluorine atom, [F]	5.026
C-H	CC(F)CCc1cc[c]cc1 + hydrogen atom, [H]	4.896
C-H	CC(F)CCc1c[c]ccc1 + hydrogen atom, [H]	4.878
C-H	CC(F)CCc1[c]cccc1 + hydrogen atom, [H]	4.871
C-C	[CH2]CC(C)F + phenyl radical, [c]1ccccc1	4.481
C-H	[CH2]C(F)CCc1ccccc1 + hydrogen atom, [H]	4.469
C-H	CC(F)[CH]Cc1ccccc1 + hydrogen atom, [H]	4.365
C-H	C[C](F)CCc1ccccc1 + hydrogen atom, [H]	4.287
C-C	methyl radical, [CH3] + F[CH]CCc1ccccc1	4.023
C-C	C[CH]F + [CH2]Cc1ccccc1	4.002
C-H	CC(F)C[CH]c1ccccc1 + hydrogen atom, [H]	3.843
C-C	[CH2]C(C)F + benzyl radical, [CH2]c1ccccc1	3.437

CC(F)CCl

bond	radicals formed	bond dissociation enthalpy (eV)
C-F	C[CH]CCl + fluorine atom, [F]	4.875
C-H	[CH2]C(F)CCl + hydrogen atom, [H]	4.497
C-H	CC(F)[CH]Cl + hydrogen atom, [H]	4.268
C-H	C[C](F)CCl + hydrogen atom, [H]	4.180
C-C	methyl radical, [CH3] + F[CH]CCl	3.969
C-C	C[CH]F + [CH2]Cl	3.864
C-Cl	[CH2]C(C)F + chlorine atom, [Cl]	3.678